**Reaction enthalpies from bond strengths (calculated, isolated molecules, 298.15 K, bond dissociation enthalpies in kcal/mol, ±0.6 kcal/mol)**

NC(=O)N1CCC(c2ccccc2)CC1=O + hydrogen ([H][H]) → O=CN1CCC(c2ccccc2)CC1=O + ammonia (N): ΔH 3.2 kcal/mol
  broken: C-N in NC(=O)N1CCC(c2ccccc2)CC1=O 103.3, H-H in hydrogen ([H][H]) 104.1
  formed: C-H in O=CN1CCC(c2ccccc2)CC1=O 97.0, N-H in ammonia (N) 107.2

C#CCC=Cc1cccc(CC)c1 + hydrogen ([H][H]) → allylacetylene (C#CCC=C) + ethylbenzene (CCc1ccccc1): ΔH -3.1 kcal/mol
  broken: C-C in C#CCC=Cc1cccc(CC)c1 117.3, H-H in hydrogen ([H][H]) 104.1
  formed: C-H in allylacetylene (C#CCC=C) 112.1, C-H in ethylbenzene (CCc1ccccc1) 112.4